# Reaction energies, calculated (gas phase, 298.15 K, ±0.02 eV)

reaction                                                                          type                                                   reaction enthalpy (eV)
C#CC(Cl)CC + water (O) -> C#CC(O)CC + hydrogen chloride (Cl)                      exchange of chlorine for hydroxyl                      0.171
C#CC(Cl)CC + chlorine (ClCl) -> C#CC(Cl)C(C)Cl + hydrogen chloride (Cl)           chlorination of a saturated carbon                     -1.277
C#CC(Cl)CC + chlorine (ClCl) -> C#CC(Cl)(Cl)CC + hydrogen chloride (Cl)           chlorination of a saturated carbon                     -1.091
C#CC(Cl)CC + hydrogen ([H][H]) -> C=CC(Cl)CC                                      hydrogenation of the C#C bond to C=C                   -1.885
C#CC(Cl)CC -> C#CC=CC + hydrogen chloride (Cl)                                    loss of hydrogen chloride                              0.382
C#CC(Cl)CC + methane (C) -> acetylene (C#C) + CCC(C)Cl                            exchange of groups with methane                        0.099
COCC1CCO1 + chlorine (ClCl) -> ClCOCC1CCO1 + hydrogen chloride (Cl)               chlorination of a saturated carbon                     -1.424
COCC1CCO1 + methane (C) -> CC1CCO1 + dimethyl ether (COC)                         exchange of groups with methane                        0.198
COCC1CCO1 + chlorine (ClCl) -> COCC1OCC1Cl + hydrogen chloride (Cl)               chlorination of a saturated carbon                     -1.303
Fc1cocc1Cl + nitric acid (O[N+](=O)[O-]) -> O=[N+]([O-])c1occ(F)c1Cl + water (O)  nitration of the aromatic ring with nitric acid        -0.932
Fc1cocc1Cl + chlorine (ClCl) -> Fc1coc(Cl)c1Cl + hydrogen chloride (Cl)           chlorination of the aromatic ring                      -1.116
Fc1cocc1Cl + chlorine (ClCl) -> Fc1c(Cl)coc1Cl + hydrogen chloride (Cl)           chlorination of the aromatic ring                      -1.078
Fc1cocc1Cl + nitric acid (O[N+](=O)[O-]) -> O=[N+]([O-])c1occ(Cl)c1F + water (O)  nitration of the aromatic ring with nitric acid        -0.926
N#Cc1cnccc1C=O + hydrogen ([H][H]) -> N#Cc1cnccc1CO                               hydrogenation of the C=O bond                          -0.820
N#Cc1cnccc1C=O + methane (C) -> hydrogen cyanide (C#N) + Cc1cnccc1C=O             exchange of groups with methane                        0.247
N#Cc1cnccc1C=O + methane (C) -> formaldehyde (C=O) + Cc1ccncc1C#N                 exchange of groups with methane                        0.283
N#Cc1cnccc1C=O + water (O) -> N#Cc1cnccc1C(O)O                                    hydration of the carbonyl group                        -0.265
N#Cc1cnccc1C=O + hydroxylamine (NO) -> N#Cc1cnccc1C=NO + water (O)                oxime formation                                        -0.669
N#Cc1cnccc1C=O + chlorine (ClCl) -> N#Cc1cncc(Cl)c1C=O + hydrogen chloride (Cl)   chlorination of the aromatic ring                      -1.012
N#Cc1cnccc1C=O + water (O) -> NC(=O)c1cnccc1C=O                                   addition of water to the C≡N bond                      -0.772
N#Cc1cnccc1C=O + hydrogen peroxide (OO) -> N#Cc1cnccc1C(=O)O + water (O)          oxidation of the C(=O)-H group with hydrogen peroxide  -3.688